Vibrations of CC(=O)C/C=N/CCO, C6H11NO2, calculated (gas phase, harmonic):

Frequencies (harmonic, cm-1): 26, 39, 94, 116, 118, 134, 237, 302, 344, 365, 459, 466, 526, 550, 610, 798, 832, 894, 918, 946, 968, 1045, 1082, 1106, 1117, 1142, 1187, 1228, 1233, 1265, 1339, 1371, 1382, 1397, 1412, 1442, 1447, 1474, 1483, 1486, 1519, 1730, 1776, 3001, 3013, 3024, 3045, 3057, 3082, 3101, 3106, 3117, 3165, 3796
Zero-point energy: 105.7 kcal/mol
Entropy at 298.15 K (vibrations below 60 cm^-1 counted as 60): 427.6 J/(mol K)
Rotational constants (GHz): 3.915, 0.593, 0.578